Heats of reaction, calculated (gas phase, 298.15 K, from a machine-learned potential, ±0.6 kcal/mol)

reaction	type	ΔH (kcal/mol)	Gibbs energy of reaction (kcal/mol)
NCc1nc([N+](=O)[O-])co1 + 3 [H][H] -> NCc1nc(N)co1 + 2 O	reduction of the nitro group with hydrogen	-114.3	-111.1
NCc1nc([N+](=O)[O-])co1 + ClCl -> NC(Cl)c1nc([N+](=O)[O-])co1 + Cl	chlorination of a saturated carbon	-30.6	-29.6
NCc1nc([N+](=O)[O-])co1 + O[N+](=O)[O-] -> NCc1nc([N+](=O)[O-])c([N+](=O)[O-])o1 + O	nitration of the aromatic ring with nitric acid	-13.6	-12.4
NCc1nc([N+](=O)[O-])co1 + C -> CN + Cc1nc([N+](=O)[O-])co1	exchange of groups with methane	3.3	1.4
NCc1nc([N+](=O)[O-])co1 + ClCl -> NCc1nc([N+](=O)[O-])c(Cl)o1 + Cl	chlorination of the aromatic ring	-23.1	-22.5
NCc1ncco1 + O[N+](=O)[O-] -> NCc1ncc([N+](=O)[O-])o1 + O	nitration of the aromatic ring with nitric acid	-22.9	-21.6
NCc1ncco1 + ClCl -> NCc1ncc(Cl)o1 + Cl	chlorination of the aromatic ring	-25.3	-24.8
NCc1ncco1 + ClCl -> NC(Cl)c1ncco1 + Cl	chlorination of a saturated carbon	-31.7	-30.8
NCc1ncco1 + O[N+](=O)[O-] -> NCc1nc([N+](=O)[O-])co1 + O	nitration of the aromatic ring with nitric acid	-25.0	-23.8
NCc1ncco1 + C -> CN + Cc1ncco1	exchange of groups with methane	3.5	1.7
NCc1ncco1 + ClCl -> NCc1nc(Cl)co1 + Cl	chlorination of the aromatic ring	-26.5	-26.0
Nc1coc(-c2ccccc2)n1 + O[N+](=O)[O-] -> Nc1coc(-c2ccc([N+](=O)[O-])cc2)n1 + O	nitration of the aromatic ring with nitric acid	-30.2	-28.9
Nc1coc(-c2ccccc2)n1 + O[N+](=O)[O-] -> Nc1coc(-c2ccccc2[N+](=O)[O-])n1 + O	nitration of the aromatic ring with nitric acid	-23.5	-22.0
Nc1coc(-c2ccccc2)n1 + ClCl -> Nc1nc(-c2ccccc2)oc1Cl + Cl	chlorination of the aromatic ring	-26.2	-25.8
Nc1coc(-c2ccccc2)n1 + ClCl -> Nc1coc(-c2cccc(Cl)c2)n1 + Cl	chlorination of the aromatic ring	-29.1	-28.5
Nc1coc(Br)n1 + ClCl -> Nc1nc(Br)oc1Cl + Cl	chlorination of the aromatic ring	-25.5	-25.1
Nc1coc(Br)n1 + Cl -> Nc1coc(Cl)n1 + Br	exchange of bromine for chlorine	0.4	0.5
Nc1coc(Br)n1 + O[N+](=O)[O-] -> Nc1nc(Br)oc1[N+](=O)[O-] + O	nitration of the aromatic ring with nitric acid	-29.3	-27.8
Nc1coc(C(F)(F)F)n1 + ClCl -> Nc1nc(C(F)(F)F)oc1Cl + Cl	chlorination of the aromatic ring	-25.3	-24.8
Nc1coc(C(F)(F)F)n1 + O[N+](=O)[O-] -> Nc1nc(C(F)(F)F)oc1[N+](=O)[O-] + O	nitration of the aromatic ring with nitric acid	-27.5	-25.9
Nc1coc(C(F)(F)F)n1 + C -> Cc1nc(N)co1 + FC(F)F	exchange of groups with methane	-4.1	-6.2
Nc1coc(C2CC2)n1 + O[N+](=O)[O-] -> Nc1nc(C2CC2)oc1[N+](=O)[O-] + O	nitration of the aromatic ring with nitric acid	-32.1	-30.3
Nc1coc(C2CC2)n1 + ClCl -> Nc1nc(C2CC2)oc1Cl + Cl	chlorination of the aromatic ring	-26.2	-25.7
Nc1coc(C2CC2)n1 + [H][H] -> CCCc1nc(N)co1	opening of the three-membered ring with hydrogen	-35.5	-27.8
Nc1coc(C2CC2)n1 + ClCl -> Nc1coc(C2CC2Cl)n1 + Cl	chlorination of a saturated carbon	-27.7	-27.2
Nc1coc(C2CC2)n1 + ClCl -> Nc1coc(C2(Cl)CC2)n1 + Cl	chlorination of a saturated carbon	-25.5	-24.7
Nc1coc(C2CC2)n1 + [H][H] -> CC(C)c1nc(N)co1	opening of the three-membered ring with hydrogen	-36.4	-28.5